**Geometry and vibrations, computed (gas phase, Å, at the energy minimum)**

COC(=O)[C@@H]1CCC=C[C@H]1c1ccc(OC)cc1, C15H18O3:

36
C15H18O3
H -0.78 -2.92 2.14
H 2.41 0.19 -0.14
C 1.60 0.91 -0.23
C -0.45 2.78 -0.44
H -1.26 3.49 -0.51
C 0.74 2.96 -1.14
C 0.42 0.70 0.49
C 0.23 -0.53 1.34
C -0.02 5.00 -2.06
O 0.99 4.02 -1.96
H -0.24 5.45 -1.09
H 2.83 -2.15 3.01
H -3.11 -1.00 -2.12
O -2.43 -1.11 0.39
H -0.63 -0.35 2.00
H -3.52 -2.59 -1.45
C -0.08 -3.03 1.31
C -2.79 -2.04 -2.03
H -1.52 1.50 0.91
H 0.36 5.76 -2.73
C 1.94 -2.04 2.40
C 1.76 2.02 -1.04
H -2.65 -2.48 -3.01
H 1.92 0.04 2.65
C -1.47 -1.59 -0.15
H -0.42 -3.88 0.71
C -0.11 -1.75 0.47
H 1.96 -3.68 1.04
O -1.50 -2.10 -1.39
H -0.94 4.58 -2.47
H 2.68 2.18 -1.59
C 1.32 -3.29 1.84
C 1.44 -0.82 2.19
H 1.29 -4.06 2.61
H 0.63 -1.83 -0.33
C -0.59 1.65 0.37

Vibrational wavenumbers, cm⁻¹: 20, 34, 51, 62, 93, 116, 117, 158, 176, 179, 210, 241, 259, 281, 302, 326, 353, 366, 422, 440, 454, 482, 538, 557, 590, 648, 668, 703, 741, 750, 777, 791, 826, 844, 845, 888, 904, 938, 954, 979, 988, 995, 1013, 1032, 1053, 1062, 1084, 1102, 1112, 1127, 1182, 1183, 1186, 1196, 1201, 1213, 1222, 1224, 1236, 1266, 1276, 1296, 1304, 1336, 1337, 1364, 1374, 1380, 1408, 1424, 1456, 1479, 1479, 1484, 1496, 1500, 1506, 1508, 1518, 1553, 1629, 1663, 1700, 1785, 3018, 3020, 3032, 3037, 3060, 3064, 3066, 3088, 3092, 3146, 3152, 3157, 3170, 3173, 3179, 3183, 3203, 3218
Zero-point energy: 8.250 eV
Entropy at 298.15 K (vibrations below 60 cm^-1 counted as 60): 553.4 J/(mol K)
Rotational constants (GHz): 0.630, 0.266, 0.209

CO[C@@]1(OC(=O)C2CCCCC2)CCC[C@@H]1C(N)=O, C14H23NO4:

42
C14H23NO4
H -1.93 -1.01 -3.17
C 3.51 1.33 1.84
H 0.91 -3.02 -2.66
C -1.22 -1.03 -1.17
H -1.32 0.56 -2.65
C -3.42 -0.35 -0.39
C 3.25 2.16 0.59
C -1.85 -1.61 1.20
H 0.23 -1.53 -3.34
H 3.02 3.19 0.89
O -0.20 -0.27 -0.48
H -0.59 -2.80 2.24
C 0.83 1.52 0.65
H 1.33 -0.36 1.55
H -2.72 -2.38 -0.59
C 1.09 0.65 1.89
H -3.51 1.12 -1.99
C -2.36 -1.42 -0.21
H -4.40 -0.72 -0.13
H 3.83 0.33 1.54
O -2.10 -0.84 2.11
C -0.35 1.04 -0.16
C 0.54 -2.03 -2.42
H 1.89 2.23 -1.09
O -1.28 1.72 -0.49
H 4.32 1.76 2.42
H 1.33 -1.45 -1.95
C -1.89 -0.30 -2.34
O -0.55 -2.21 -1.53
H 2.33 0.61 -0.58
H 0.18 0.58 2.49
H -3.19 0.49 0.27
H 2.44 0.58 3.56
H 0.55 2.53 0.98
H 4.15 2.21 -0.03
H -0.70 -3.16 0.56
C 2.08 1.61 -0.22
H -4.05 -0.48 -2.46
H 1.98 2.20 3.07
C -3.31 0.06 -1.87
C 2.25 1.21 2.69
N -1.10 -2.74 1.38

Vibrational wavenumbers, cm⁻¹: 16, 44, 46, 63, 74, 100, 112, 135, 146, 161, 188, 218, 224, 236, 240, 270, 316, 338, 370, 380, 415, 440, 444, 469, 499, 511, 524, 562, 608, 627, 637, 693, 737, 749, 781, 804, 810, 821, 857, 862, 911, 912, 928, 939, 947, 960, 993, 1030, 1038, 1051, 1054, 1055, 1069, 1096, 1116, 1119, 1144, 1166, 1172, 1182, 1187, 1209, 1211, 1238, 1247, 1258, 1272, 1280, 1292, 1294, 1305, 1315, 1330, 1336, 1340, 1354, 1362, 1368, 1377, 1388, 1390, 1404, 1422, 1474, 1481, 1489, 1491, 1494, 1499, 1500, 1503, 1512, 1519, 1522, 1636, 1768, 1793, 3016, 3022, 3024, 3025, 3034, 3037, 3056, 3056, 3058, 3072, 3074, 3076, 3078, 3082, 3087, 3094, 3110, 3124, 3143, 3153, 3154, 3567, 3701
Zero-point energy: 9.988 eV
Entropy at 298.15 K (vibrations below 60 cm^-1 counted as 60): 585.8 J/(mol K)
Rotational constants (GHz): 0.590, 0.273, 0.255

CO[C@@]1(OC(=O)C2CCCCC2)CCC[C@H]1C(N)=O, C14H23NO4:

42
C14H23NO4
C -0.55 3.40 -1.63
C 2.31 1.39 -1.38
H -1.89 -0.40 2.69
H -2.08 2.19 -1.07
O 0.66 0.26 -0.15
O -0.13 4.23 -2.42
H 2.73 1.86 0.68
H -0.17 -0.40 -3.79
C 0.80 1.28 -1.18
H -1.37 -4.66 2.95
H 1.84 4.10 -1.21
C 2.74 2.37 -0.29
H 0.69 -3.61 2.07
H -1.07 -2.63 -0.23
H -2.61 -1.41 1.46
C -0.56 -0.04 0.33
H 1.53 -0.08 -3.39
C -1.75 -1.32 2.12
H 2.48 1.84 -2.36
C 0.53 -0.23 -2.98
H -2.30 -4.00 1.62
C -0.25 -2.50 0.48
H -0.86 -2.39 3.77
H -2.60 -2.60 3.63
C 1.66 3.44 -0.37
H -0.20 2.52 0.28
O 0.08 0.93 -2.30
C -1.68 -2.53 3.05
N -1.86 3.06 -1.52
H 2.80 0.42 -1.34
H 1.59 4.05 0.53
H 0.38 -1.05 1.92
C 0.36 2.67 -0.64
C -0.19 -3.71 1.41
H 3.74 2.76 -0.45
C -1.44 -3.81 2.27
H 0.67 -2.41 -0.10
H -2.46 3.38 -2.27
O -1.58 0.54 0.03
C -0.49 -1.21 1.28
H -0.04 -4.62 0.83
H 0.53 -1.09 -2.32

Vibrational wavenumbers, cm⁻¹: 19, 36, 62, 80, 88, 97, 124, 141, 146, 165, 191, 222, 230, 254, 267, 304, 308, 345, 372, 379, 411, 440, 445, 464, 508, 510, 547, 571, 597, 633, 653, 706, 733, 782, 789, 802, 822, 856, 864, 884, 910, 911, 917, 940, 944, 951, 973, 1006, 1043, 1053, 1056, 1069, 1072, 1094, 1116, 1127, 1142, 1159, 1175, 1183, 1186, 1193, 1208, 1224, 1238, 1252, 1277, 1277, 1284, 1292, 1301, 1323, 1331, 1349, 1351, 1355, 1360, 1370, 1377, 1388, 1391, 1411, 1420, 1476, 1484, 1488, 1492, 1494, 1498, 1502, 1506, 1512, 1517, 1518, 1643, 1766, 1778, 3016, 3017, 3021, 3026, 3030, 3034, 3044, 3052, 3056, 3068, 3078, 3079, 3082, 3086, 3092, 3099, 3107, 3113, 3125, 3129, 3155, 3547, 3692
Zero-point energy: 9.998 eV
Entropy at 298.15 K (vibrations below 60 cm^-1 counted as 60): 578.9 J/(mol K)
Rotational constants (GHz): 0.740, 0.210, 0.200

CS[C@@]12CCCCCC[C@H]1CC[C@@H](CCO)C2, C15H28OS:

45
C15H28OS
C -1.34 -0.15 -0.17
C 0.09 -0.76 -0.15
H 4.00 0.83 2.20
C 3.32 -0.38 0.56
C 0.61 -0.04 2.29
H 3.08 0.69 -1.27
C -3.86 1.54 -0.13
H 0.01 -0.23 3.18
C 0.71 0.68 -2.16
C -0.80 0.78 -2.41
C 3.06 0.62 1.68
H 1.18 1.65 -2.34
C -3.03 1.29 -1.38
C 2.57 -0.14 -0.75
H 4.39 -0.36 0.31
H -0.42 -3.78 0.51
H -2.06 -0.93 -0.43
H 3.14 -1.39 0.92
C 1.09 0.26 -0.72
C 2.06 0.16 2.74
H -0.97 -4.26 -1.10
C -1.55 1.03 -1.11
H 2.69 -1.01 -1.40
H 1.16 -0.02 -2.86
H 0.23 0.90 1.87
H -1.59 0.15 0.85
H -1.12 1.93 -0.66
H -3.45 0.43 -1.90
O -3.44 2.69 0.60
H -1.86 -3.02 -0.22
S 0.19 -2.23 -1.26
H -1.01 1.56 -3.13
H -0.47 -1.78 1.63
C -0.87 -3.43 -0.42
H -4.89 1.75 -0.41
C 0.39 -1.20 1.29
H 0.99 1.14 -0.09
H 1.24 -1.87 1.31
H 2.42 -0.78 3.17
H -3.86 0.66 0.52
H 2.06 0.89 3.55
H -2.54 2.53 0.90
H 2.73 1.58 1.26
H -3.13 2.15 -2.04
H -1.16 -0.16 -2.84

Vibrational wavenumbers, cm⁻¹: 39, 48, 82, 96, 102, 146, 151, 166, 181, 196, 208, 230, 242, 254, 265, 282, 305, 309, 336, 372, 384, 400, 419, 457, 494, 510, 518, 528, 604, 638, 736, 750, 776, 791, 813, 824, 858, 893, 894, 902, 929, 935, 950, 961, 973, 977, 1009, 1021, 1036, 1057, 1066, 1080, 1100, 1110, 1133, 1134, 1140, 1146, 1154, 1171, 1173, 1184, 1214, 1224, 1243, 1260, 1276, 1290, 1299, 1310, 1312, 1323, 1337, 1344, 1354, 1366, 1373, 1377, 1381, 1386, 1390, 1390, 1394, 1398, 1406, 1412, 1415, 1426, 1475, 1476, 1479, 1480, 1490, 1491, 1493, 1495, 1500, 1504, 1507, 1521, 1531, 2983, 3010, 3012, 3014, 3016, 3016, 3021, 3023, 3028, 3029, 3038, 3039, 3042, 3045, 3059, 3061, 3063, 3066, 3068, 3071, 3072, 3082, 3087, 3103, 3109, 3129, 3142, 3842
Zero-point energy: 11.236 eV
Entropy at 298.15 K (vibrations below 60 cm^-1 counted as 60): 564.4 J/(mol K)
Rotational constants (GHz): 0.521, 0.307, 0.268

C(=N/c1cccc2ccccc12)/c1nn[nH]n1, C12H9N5:

26
C12H9N5
C -0.98 0.18 -0.22
C -2.64 -0.05 2.03
C -0.60 2.55 0.31
H -3.29 -0.15 2.89
C -2.06 1.16 1.74
H -2.23 2.01 2.38
N 2.10 -0.75 0.16
H 3.47 -0.85 1.68
N 2.99 -2.54 -0.82
C 2.03 -1.59 -0.87
C -1.21 1.31 0.62
H -1.43 -1.90 -0.55
N 3.68 -2.31 0.27
H 0.67 3.62 -1.03
C 0.21 2.67 -0.79
C -2.41 -1.17 1.19
C 0.45 1.56 -1.62
H 1.09 1.66 -2.49
H 1.21 -2.39 -2.67
C -1.59 -1.05 0.10
H -2.88 -2.11 1.42
N 3.13 -1.25 0.82
C 1.06 -1.57 -1.98
H -0.79 3.40 0.96
C -0.11 0.34 -1.33
N 0.12 -0.76 -2.20

Vibrational wavenumbers, cm⁻¹: 12, 45, 52, 130, 137, 171, 208, 268, 288, 399, 421, 469, 476, 497, 516, 557, 599, 605, 623, 664, 707, 738, 742, 764, 784, 802, 804, 845, 875, 886, 909, 963, 972, 982, 998, 1033, 1040, 1057, 1058, 1089, 1118, 1160, 1174, 1183, 1204, 1230, 1248, 1268, 1287, 1306, 1366, 1409, 1412, 1430, 1469, 1473, 1495, 1530, 1550, 1626, 1635, 1671, 1713, 3145, 3174, 3178, 3186, 3190, 3198, 3204, 3207, 3653
Zero-point energy: 5.348 eV
Entropy at 298.15 K (vibrations below 60 cm^-1 counted as 60): 467.7 J/(mol K)
Rotational constants (GHz): 0.798, 0.367, 0.330

O=C(/C=C/S)OCOC(F)(F)F, C5H5F3O3S:

17
C5H5F3O3S
H -1.29 -1.78 0.57
O -0.34 0.41 -0.09
C 0.20 1.80 -2.71
F -0.52 2.32 -3.68
C 0.27 1.65 -0.39
H 1.34 1.52 -0.53
O 1.04 0.29 1.67
C 0.16 -0.20 1.00
C -0.50 -1.48 1.24
O -0.36 2.16 -1.54
S -0.72 -3.78 2.76
C -0.11 -2.23 2.28
F 0.26 0.48 -2.88
F 1.45 2.26 -2.83
H 0.07 2.36 0.41
H 0.69 -1.87 2.91
H -1.64 -3.90 1.80

Vibrational wavenumbers, cm⁻¹: 24, 28, 49, 84, 112, 161, 211, 237, 253, 284, 340, 345, 430, 470, 521, 607, 640, 672, 713, 750, 822, 848, 871, 966, 984, 1026, 1052, 1138, 1155, 1197, 1215, 1259, 1290, 1318, 1324, 1356, 1457, 1534, 1649, 1771, 2700, 3100, 3174, 3181, 3207
Zero-point energy: 2.884 eV
Entropy at 298.15 K (vibrations below 60 cm^-1 counted as 60): 466.3 J/(mol K)
Rotational constants (GHz): 2.284, 0.262, 0.249